Calculated enthalpies of isomers of C8H14O3 (gas phase, 298.15 K, machine-learned potential, ±0.9 kJ/mol)

isomer,enthalpy above the lowest of these (kJ/mol)
CC/C=C\C(=O)OCCOC,8.6
CC/C=C/C(=O)OCCOC,0.0